## Conformers, computed (gas phase, atoms numbered as in the SMILES, hydrogens last, ±0.1 kcal/mol)

### C[S@](=O)/C(=C\c1ccc([N+](=O)[O-])cc1)C1CC1

conformer: shape | ΔE (kcal/mol)
- 1: C1-S2-C4-C5 -116°; C4-C5-C6-C7 40°; C8-C9-N10-O11 -1°; S2-C4-C15-C16 -175° | 0.00
- 2: C1-S2-C4-C5 -105°; C4-C5-C6-C7 -50°; C8-C9-N10-O11 -179°; S2-C4-C15-C16 -106° | 0.58
- 3: C1-S2-C4-C5 130°; C4-C5-C6-C7 48°; C8-C9-N10-O11 180°; S2-C4-C15-C16 -66° | 3.02

### C=CO[C@H](/C=C\C#CC)c1ccncc1

- 1: C1-C2-O3-C4 0°; C2-O3-C4-C5 -77°; O3-C4-C5-C6 134°; O3-C4-C10-C11 -174° | 0.00
- 2: C1-C2-O3-C4 0°; C2-O3-C4-C5 -76°; O3-C4-C5-C6 136°; O3-C4-C10-C11 -169° | 0.02
- 3: C1-C2-O3-C4 167°; C2-O3-C4-C5 -70°; O3-C4-C5-C6 125°; O3-C4-C10-C11 4° | 1.57
- 4: C1-C2-O3-C4 -171°; C2-O3-C4-C5 -167°; O3-C4-C5-C6 138°; O3-C4-C10-C11 -161° | 1.84
- 5: C1-C2-O3-C4 -3°; C2-O3-C4-C5 -161°; O3-C4-C5-C6 -132°; O3-C4-C10-C11 -145° | 2.54